Proton affinities of CC(=O)N(C)C[Si](C)(C)C (computed, isolated molecules, 298.15 K, from a machine-learned potential, ±0.02 eV)

ion formed,atom,proton affinity (eV)
CC(=[OH+])N(C)C[Si](C)(C)C,O,9.695